## Calculated geometry (isolated molecules, Å, at the energy minimum)

### N#CC/C=C/C=C\C=C/C(=O)O, C9H9NO2

21
N#CC/C=C/C=C\C=C/C(=O)O C9H9NO2
N -1.1360 5.5952 0.1147
C -1.1696 4.6261 -0.5144
C -1.2264 3.3846 -1.2922
C -1.5013 2.1941 -0.4195
C -0.6864 1.1336 -0.3435
C -0.9823 -0.0118 0.4936
C -0.2314 -1.1265 0.6409
C 1.0291 -1.3523 -0.0315
C 1.8203 -2.4381 0.0783
C 1.5352 -3.6163 0.9154
O 0.5726 -3.8058 1.6189
O 2.5305 -4.5244 0.8045
H -0.2823 3.2618 -1.8216
H -2.0112 3.5008 -2.0419
H -2.4125 2.2196 0.1668
H 0.2243 1.1355 -0.9300
H -1.9073 0.0474 1.0553
H -0.5783 -1.9048 1.3024
H 1.3872 -0.5728 -0.6918
H 2.7455 -2.4820 -0.4766
H 2.2802 -5.2637 1.3723

Rotational constants (GHz): 3.879, 0.238, 0.233

### N#CC/C=C/C=C/C=C/C=O, C9H9NO

20
N#CC/C=C/C=C/C=C/C=O C9H9NO
N 4.1177 -1.9992 -1.2391
C 4.0550 -1.0173 -0.6332
C 3.9420 0.2221 0.1331
C 2.5193 0.6349 0.3840
C 1.4356 -0.0373 -0.0251
C 0.0866 0.4079 0.2460
C -1.0117 -0.2614 -0.1580
C -2.3511 0.1944 0.1197
C -3.4705 -0.4469 -0.2653
C -4.7865 0.0966 0.0672
O -5.8368 -0.4235 -0.2423
H 4.4732 1.0083 -0.4064
H 4.4685 0.0878 1.0798
H 2.4008 1.5552 0.9439
H 1.5535 -0.9584 -0.5857
H -0.0332 1.3302 0.8056
H -0.9000 -1.1840 -0.7168
H -2.4513 1.1205 0.6790
H -3.4399 -1.3734 -0.8244
H -4.7711 1.0435 0.6379

Rotational constants (GHz): 4.449, 0.272, 0.257

### N#CC/C=C/C=C\C=C/C=O, C9H9NO

20
N#CC/C=C/C=C\C=C/C=O C9H9NO
N -1.7038 -2.9198 2.2273
C -2.3511 -1.9898 1.9999
C -3.1354 -0.7964 1.6878
C -2.3807 0.2001 0.8532
C -1.1214 0.0481 0.4237
C -0.4543 1.0535 -0.3787
C 0.8098 0.9914 -0.8530
C 1.7210 -0.1124 -0.6341
C 2.9880 -0.2060 -1.0932
C 3.6704 0.8062 -1.9029
O 4.8134 0.6725 -2.2894
H -4.0453 -1.1088 1.1722
H -3.4531 -0.3392 2.6266
H -2.9311 1.0986 0.5998
H -0.5866 -0.8560 0.6860
H -1.0373 1.9365 -0.6136
H 1.1580 1.8306 -1.4379
H 1.3520 -0.9433 -0.0465
H 3.5806 -1.0824 -0.8672
H 3.1071 1.7165 -2.1600

Rotational constants (GHz): 2.808, 0.354, 0.315

### N#CC/C=C/C=C/C=C/CC(=O)O, C10H11NO2

24
N#CC/C=C/C=C/C=C/CC(=O)O C10H11NO2
N 4.7122 -1.0672 -4.7352
C 3.8692 -0.3444 -4.4142
C 2.8123 0.5767 -3.9847
C 2.5137 0.4420 -2.5193
C 1.2900 0.1826 -2.0416
C 0.9848 0.0716 -0.6316
C -0.2533 -0.1707 -0.1613
C -0.5722 -0.2817 1.2457
C -1.8083 -0.5165 1.7052
C -2.1383 -0.6472 3.1539
C -3.2860 0.2358 3.5705
O -4.0141 0.8434 2.8327
O -3.4269 0.2503 4.9120
H 1.9191 0.3801 -4.5764
H 3.1457 1.5890 -4.2207
H 3.3460 0.5723 -1.8379
H 0.4656 0.0463 -2.7349
H 1.8063 0.1935 0.0666
H -1.0722 -0.2893 -0.8636
H 0.2467 -0.1639 1.9487
H -2.6298 -0.6181 1.0063
H -2.4408 -1.6704 3.3966
H -1.2786 -0.4245 3.7849
H -4.1908 0.8104 5.0983

Rotational constants (GHz): 4.541, 0.157, 0.155

### N#CC/C=C/C=C\C=C\CC(=O)O, C10H11NO2

24
N#CC/C=C/C=C\C=C\CC(=O)O C10H11NO2
N 1.0374 0.7784 2.8139
C 0.2275 -0.0391 2.9130
C -0.8119 -1.0619 3.0211
C -1.2826 -1.5832 1.6902
C -0.7843 -1.2231 0.5010
C -1.2523 -1.7849 -0.7547
C -0.8404 -1.4127 -1.9830
C 0.0927 -0.3219 -2.2740
C 0.0154 0.8931 -1.7209
C 1.0554 1.9606 -1.8907
C 1.8454 2.0440 -0.6034
O 3.0115 1.7791 -0.4844
O 1.0482 2.3952 0.4199
H -1.6467 -0.6287 3.5754
H -0.4233 -1.8769 3.6348
H -2.0895 -2.3048 1.7452
H 0.0181 -0.4971 0.4596
H -1.9606 -2.6022 -0.6808
H -1.1982 -1.9877 -2.8290
H 0.8842 -0.5274 -2.9877
H -0.7994 1.1192 -1.0442
H 1.7453 1.7251 -2.6958
H 0.5890 2.9287 -2.0770
H 1.5191 2.2282 1.2515

Rotational constants (GHz): 0.863, 0.639, 0.394

### N#CC/C=C/C=C/C=C/CCO, C10H13NO

25
N#CC/C=C/C=C/C=C/CCO C10H13NO
N 0.8433 5.1957 2.1952
C 0.7818 4.3387 2.9682
C 0.7010 3.2400 3.9290
C 0.4206 1.9089 3.2892
C 0.2599 1.6999 1.9763
C -0.0064 0.3975 1.4037
C -0.1660 0.1888 0.0828
C -0.4322 -1.1092 -0.4990
C -0.5973 -1.3142 -1.8141
C -0.8609 -2.6496 -2.4288
C 0.1510 -3.0026 -3.5124
O 0.1217 -2.0894 -4.5988
H -0.0759 3.4830 4.6564
H 1.6413 3.2047 4.4827
H 0.3516 1.0755 3.9786
H 0.3301 2.5368 1.2892
H -0.0777 -0.4441 2.0856
H -0.0933 1.0315 -0.5971
H -0.5013 -1.9498 0.1852
H -0.5224 -0.4720 -2.4938
H -0.8466 -3.4250 -1.6599
H -1.8598 -2.6628 -2.8781
H 1.1610 -2.9474 -3.1104
H -0.0180 -4.0247 -3.8612
H -0.7054 -2.2104 -5.0686

Rotational constants (GHz): 2.715, 0.217, 0.204